Weakest bonds of unstable molecules (computed, gas phase, 298.15 K, ±2 kJ/mol)

molecule: weakest bond | bond dissociation enthalpy (kJ/mol)
N#CCCCCN[N+](=O)[O-]: N-N | 210
CC(OO)C1CO1: O-O | 197
O=[N+]([O-])NCC=CCC(F)(F)F: N-N | 211
COCN(C)[N+](=O)[O-]: N-N | 201
CC(CC=O)N[N+](=O)[O-]: N-N | 216